Electron affinities of radicals (computed, isolated molecules, 298.15 K, from a machine-learned potential, ±1.9 kJ/mol)

radical,anion,electron affinity (kJ/mol)
[O]Cc1cc(O)n[nH]1,[O-]Cc1cc(O)n[nH]1,252.5
[O]c1cc(CO)[nH]n1,[O-]c1cc(CO)[nH]n1,202.7
OCC1=CC(O)=N[N]1,OCc1cc(O)n[n-]1,280.8